## Electron affinities of radicals, computed (isolated molecules, 298.15 K, ±0.5 kcal/mol)

radical: anion | electron affinity (kcal/mol)
CSC1C[C](C#N)CO1: CSC1C[C-](C#N)CO1 | 39.6
CSC1C[C](C(=O)O)CO1: CSC1C[C-](C(=O)O)CO1 | 42.9
CSC1CC(C([O])=O)CO1: CSC1CC(C(=O)[O-])CO1 | 84.6